**Acidities, calculated (isolated molecules, 298.15 K, from a machine-learned potential, ±0.5 kcal/mol)**

C=CSC(C=C)S(C)(=O)=O

ion formed: atom, deprotonation enthalpy (kcal/mol)
C=CS[C-](C=C)S(C)(=O)=O: C, 340.9
C=CSC(C=C)S([CH2-])(=O)=O: C, 359.6

C=CSC(C=C)S(C)=O

C=CS[C-](C=C)S(C)=O: C, 346.1
C=CSC(C=C)S([CH2-])=O: C, 367.5